## Calculated conformers (isolated molecules, atoms numbered as in the SMILES, hydrogens last, machine-learned potential, ±0.1 kcal/mol)

### N[C@H]1CC[C@@H](c2ccco2)CC1

| conformer | shape | relative energy (kcal/mol) |
| --- | --- | --- |
| 1 | H13-N1-C2-C3 -61°; C4-C5-C6-C7 134°; N1 on C2 equatorial; C6 on C5 axial | 0.00 |
| 2 | H13-N1-C2-C3 -61°; C4-C5-C6-C7 -10°; N1 on C2 equatorial; C6 on C5 axial | 0.09 |
| 3 | H13-N1-C2-C3 -64°; C4-C5-C6-C7 -117°; N1 on C2 axial; C6 on C5 equatorial | 0.55 |
| 4 | H13-N1-C2-C3 178°; C4-C5-C6-C7 62°; N1 on C2 axial; C6 on C5 equatorial | 0.81 |
| 5 | H13-N1-C2-C3 -179°; C4-C5-C6-C7 -115°; N1 on C2 equatorial; C6 on C5 axial | 1.20 |

### N[C@H]1CC[C@H](c2ccco2)CC1

| conformer | shape | relative energy (kcal/mol) |
| --- | --- | --- |
| 1 | H13-N1-C2-C3 179°; C4-C5-C6-C7 118°; N1 on C2 equatorial; C6 on C5 equatorial | 0.00 |
| 2 | H13-N1-C2-C3 179°; C4-C5-C6-C7 -62°; N1 on C2 equatorial; C6 on C5 equatorial | 1.08 |
| 3 | H13-N1-C2-C3 -62°; C4-C5-C6-C7 -58°; N1 on C2 equatorial; C6 on C5 equatorial | 1.34 |
| 4 | H13-N1-C2-C3 170°; C4-C5-C6-C7 116° | 5.89 |
| 5 | H13-N1-C2-C3 177°; C4-C5-C6-C7 116° | 6.24 |

### O=C(O)Cc1ccc(-c2ccncc2)o1

| conformer | shape | relative energy (kcal/mol) |
| --- | --- | --- |
| 1 | O1-C2-O3-H16 1°; O1-C2-C4-C5 10°; C2-C4-C5-C6 -106°; C7-C8-C9-C10 0° | 0.00 |
| 2 | O1-C2-O3-H16 0°; O1-C2-C4-C5 0°; C2-C4-C5-C6 -5°; C7-C8-C9-C10 1° | 0.01 |
| 3 | O1-C2-O3-H16 -1°; O1-C2-C4-C5 129°; C2-C4-C5-C6 121°; C7-C8-C9-C10 0° | 0.25 |

### O=C(c1nccnn1)[C@@]1(S)C[C@@H](Cl)C[C@@]1(Br)/N=N/c1ccccc1

| conformer | shape | relative energy (kcal/mol) |
| --- | --- | --- |
| 1 | O1-C2-C3-N4 -38°; O1-C2-C9-S10 -110°; C2-C9-S10-H27 -51°; C14-C15-N17-N18 -135°; N17-N18-C19-C20 -29° | 0.00 |
| 2 | O1-C2-C3-N4 48°; O1-C2-C9-S10 42°; C2-C9-S10-H27 -50°; C14-C15-N17-N18 -15°; N17-N18-C19-C20 -165° | 1.20 |
| 3 | O1-C2-C3-N4 44°; O1-C2-C9-S10 34°; C2-C9-S10-H27 -48°; C14-C15-N17-N18 0°; N17-N18-C19-C20 21° | 1.32 |
| 4 | O1-C2-C3-N4 40°; O1-C2-C9-S10 26°; C2-C9-S10-H27 -47°; C14-C15-N17-N18 6°; N17-N18-C19-C20 -156° | 1.36 |
| 5 | O1-C2-C3-N4 -63°; O1-C2-C9-S10 149°; C2-C9-S10-H27 -65°; C14-C15-N17-N18 135°; N17-N18-C19-C20 -18° | 2.28 |

### O=C(c1nccnn1)[C@@]1(S)C[C@H](Cl)C[C@@]1(Br)/N=N/c1ccccc1

| conformer | shape | relative energy (kcal/mol) |
| --- | --- | --- |
| 1 | O1-C2-C3-N4 -58°; O1-C2-C9-S10 -103°; C2-C9-S10-H27 -55°; C14-C15-N17-N18 -115°; N17-N18-C19-C20 22° | 0.00 |
| 2 | O1-C2-C3-N4 -36°; O1-C2-C9-S10 -115°; C2-C9-S10-H27 -50°; C14-C15-N17-N18 -139°; N17-N18-C19-C20 -29° | 0.15 |
| 3 | O1-C2-C3-N4 42°; O1-C2-C9-S10 16°; C2-C9-S10-H27 -44°; C14-C15-N17-N18 11°; N17-N18-C19-C20 -153° | 1.86 |
| 4 | O1-C2-C3-N4 -121°; O1-C2-C9-S10 49°; C2-C9-S10-H27 -49°; C14-C15-N17-N18 -9°; N17-N18-C19-C20 -1° | 2.25 |

### C[S@@](=O)CC=N

| conformer | shape | relative energy (kcal/mol) |
| --- | --- | --- |
| 1 | C1-S2-C4-C5 -64°; S2-C4-C5-N6 111° | 0.00 |
| 2 | C1-S2-C4-C5 79°; S2-C4-C5-N6 -99° | 0.76 |
| 3 | C1-S2-C4-C5 -178°; S2-C4-C5-N6 -119° | 0.83 |
| 4 | C1-S2-C4-C5 -59°; S2-C4-C5-N6 118° | 2.01 |
| 5 | C1-S2-C4-C5 61°; S2-C4-C5-N6 92° | 2.10 |